## Conformers of CC#C[C@@H](O)/C=C/C(=O)c1ccc([N+](=O)[O-])cc1 (calculated, isolated molecules, atoms numbered as in the SMILES, hydrogens last, ±0.1 kcal/mol)

conformer  shape                                                                                             ΔE (kcal/mol)
1          C3-C4-O5-H23 -42°; C3-C4-C6-C7 -121°; C6-C7-C8-O9 11°; C7-C8-C10-C11 18°; C12-C13-N14-O15 1°      0.00
2          C3-C4-O5-H23 -40°; C3-C4-C6-C7 -122°; C6-C7-C8-O9 10°; C7-C8-C10-C11 17°; C12-C13-N14-O15 -1°     0.01
3          C3-C4-O5-H23 39°; C3-C4-C6-C7 -128°; C6-C7-C8-O9 -10°; C7-C8-C10-C11 162°; C12-C13-N14-O15 -180°  0.14
4          C3-C4-O5-H23 56°; C3-C4-C6-C7 2°; C6-C7-C8-O9 12°; C7-C8-C10-C11 -162°; C12-C13-N14-O15 -179°     0.38
5          C3-C4-O5-H23 56°; C3-C4-C6-C7 1°; C6-C7-C8-O9 -14°; C7-C8-C10-C11 161°; C12-C13-N14-O15 178°      0.44